## Proton affinities (computed, isolated molecules, 298.15 K, ±0.6 kcal/mol)

### C=Cc1ccc([N+](=O)[O-])nc1

| ion formed | atom | proton affinity (kcal/mol) |
| --- | --- | --- |
| C=Cc1ccc([N+](=O)[O-])[nH+]c1 | N | 211.4 |

### CC(=O)Nc1ccc(-c2ccccc2)nc1

| ion formed | atom | proton affinity (kcal/mol) |
| --- | --- | --- |
| CC(=O)Nc1ccc(-c2ccccc2)[nH+]c1 | N | 232.2 |
| CC(=[OH+])Nc1ccc(-c2ccccc2)nc1 | O | 211.7 |

### CC(=O)Nc1ccc(Br)cn1

| ion formed | atom | proton affinity (kcal/mol) |
| --- | --- | --- |
| CC(=[OH+])Nc1ccc(Br)cn1 | O | 219.4 |

### CC(=O)Nc1ccc(C(C)(C)C)nc1

| ion formed | atom | proton affinity (kcal/mol) |
| --- | --- | --- |
| CC(=O)Nc1ccc(C(C)(C)C)[nH+]c1 | N | 233.2 |
| CC(=[OH+])Nc1ccc(C(C)(C)C)nc1 | O | 209.5 |

### CC(=O)Nc1ccc(C(C)=O)nc1

| ion formed | atom | proton affinity (kcal/mol) |
| --- | --- | --- |
| CC(=O)Nc1ccc(C(C)=O)[nH+]c1 | N | 226.8 |
| CC(=O)Nc1ccc(C(C)=[OH+])nc1 | O | 215.6 |
| CC(=O)c1ccc(NC(C)=[OH+])cn1 | O | 204.1 |

### CC(=O)Nc1ccc(C(C)C)nc1

| ion formed | atom | proton affinity (kcal/mol) |
| --- | --- | --- |
| CC(=O)Nc1ccc(C(C)C)[nH+]c1 | N | 231.8 |
| CC(=[OH+])Nc1ccc(C(C)C)nc1 | O | 209.8 |

### CC(=O)Nc1ccc(C(F)(F)F)nc1

| ion formed | atom | proton affinity (kcal/mol) |
| --- | --- | --- |
| CC(=O)Nc1ccc(C(F)(F)F)[nH+]c1 | N | 217.3 |
| CC(=[OH+])Nc1ccc(C(F)(F)F)nc1 | O | 201.9 |

### CC(=O)Nc1ccc(C(N)=O)cn1

| ion formed | atom | proton affinity (kcal/mol) |
| --- | --- | --- |
| CC(=O)Nc1ccc(C(N)=O)c[nH+]1 | N | 226.3 |
| CC(=[OH+])Nc1ccc(C(N)=O)cn1 | O | 220.0 |
| CC(=O)Nc1ccc(C(N)=[OH+])cn1 | O | 213.0 |

### CC(=O)Nc1ccc(C2CC2)cn1

| ion formed | atom | proton affinity (kcal/mol) |
| --- | --- | --- |
| CC(=O)Nc1ccc(C2CC2)c[nH+]1 | N | 232.6 |
| CC(=[OH+])Nc1ccc(C2CC2)cn1 | O | 226.3 |

### CC(=O)Nc1ccc(C=O)nc1

| ion formed | atom | proton affinity (kcal/mol) |
| --- | --- | --- |
| CC(=O)Nc1ccc(C=O)[nH+]c1 | N | 222.8 |
| CC(=O)Nc1ccc(C=[OH+])nc1 | O | 209.5 |
| CC(=[OH+])Nc1ccc(C=O)nc1 | O | 202.3 |

### CC(=O)Nc1ccc(CN)cn1

| ion formed | atom | proton affinity (kcal/mol) |
| --- | --- | --- |
| CC(=O)Nc1ccc(CN)c[nH+]1 | N | 234.2 |
| CC(=[OH+])Nc1ccc(CN)cn1 | O | 227.2 |
| CC(=O)Nc1ccc(C[NH3+])cn1 | N | 218.9 |

### CC(=O)Nc1ccc(CN)nc1

| ion formed | atom | proton affinity (kcal/mol) |
| --- | --- | --- |
| CC(=O)Nc1ccc(CN)[nH+]c1 | N | 237.5 |
| CC(=O)Nc1ccc(C[NH3+])nc1 | N | 230.1 |
| CC(=[OH+])Nc1ccc(CN)nc1 | O | 210.4 |